# Computed proton affinities (isolated molecules, 298.15 K, ±0.5 kcal/mol)

## CC(=O)NC(=O)C=CC(O)C#N

ion formed	atom	proton affinity (kcal/mol)
CC(=[OH+])NC(=O)C=CC(O)C#N	O	209.4
CC(=O)NC(=[OH+])C=CC(O)C#N	O	209.2
CC(=O)NC(=O)C=CC(O)C#[NH+]	N	193.9

## CC(=O)NC(=O)C=CC(O)CC(=O)O

ion formed	atom	proton affinity (kcal/mol)
CC(=O)NC(=[OH+])C=CC(O)CC(=O)O	O	220.8
CC(=[OH+])NC(=O)C=CC(O)CC(=O)O	O	219.2
CC(=O)NC(=O)C=CC(O)CC(O)=[OH+]	O	207.3

## CC(=O)OC(=O)C=CC(C)O

ion formed	atom	proton affinity (kcal/mol)
CC(=O)OC(=[OH+])C=CC(C)O	O	209.2
CC(=[OH+])OC(=O)C=CC(C)O	O	207.1

## CC(=O)OC(=O)C=CCO

ion formed	atom	proton affinity (kcal/mol)
CC(=O)OC(=[OH+])C=CCO	O	208.5
CC(=[OH+])OC(=O)C=CCO	O	206.5

## CC(=O)OC(O)C=CC(=O)C(C)=O

ion formed	atom	proton affinity (kcal/mol)
CC(=O)C(=O)C=CC(O)OC(C)=[OH+]	O	204.1
CC(=O)OC(O)C=CC(=O)C(C)=[OH+]	O	197.3
CC(=O)OC(O)C=CC(=[OH+])C(C)=O	O	196.8

## CC(=O)OC(O)C=CC=O

ion formed	atom	proton affinity (kcal/mol)
CC(=[OH+])OC(O)C=CC=O	O	197.3
CC(=O)OC(O)C=CC=[OH+]	O	196.2